Reaction energies (calculated, gas phase, 298.15 K, machine-learned potential, ±3 kJ/mol)

| reaction | reaction enthalpy (kJ/mol) | Gibbs energy of reaction (kJ/mol) | log10 K |
| --- | --- | --- | --- |
| NNc1nnc([N+](=O)[O-])cc1S + O ⇌ NNc1nnccc1S + O[N+](=O)[O-] | 110 | 105 | -18.4 |
| NNc1nncc(Cl)c1S + Cl ⇌ NNc1nnccc1S + ClCl | 119 | 117 | -20.5 |
| NNc1nncc([N+](=O)[O-])c1S + O ⇌ NNc1nnccc1S + O[N+](=O)[O-] | 101 | 95 | -16.6 |
| NNc1nnc(Cl)cc1S + Cl ⇌ NNc1nnccc1S + ClCl | 120 | 118 | -20.7 |
| NNc1nnn(C(=O)O)n1 + O ⇌ NNc1nnn(C=O)n1 + OO | 337 | 331 | -57.9 |
| NNc1nnn(C(O)O)n1 ⇌ NNc1nnn(C=O)n1 + O | 17 | -28 | 5.0 |
| NNc1nnn(C=NO)n1 + O ⇌ NNc1nnn(C=O)n1 + NO | 25 | 20 | -3.4 |
| CN=Cn1nnc(NN)n1 + O ⇌ NNc1nnn(C=O)n1 + CN | 10 | 5 | -0.9 |